Electron affinities of radicals, computed (gas phase, 298.15 K, from a machine-learned potential, ±2 kJ/mol)

| radical | anion | electron affinity (kJ/mol) |
| --- | --- | --- |
| CCCOC1=NN=N[N]1 | CCCOc1nnn[n-]1 | 347.2 |